Enthalpies of isomers of C8H14ClNO6S, calculated (isolated molecules, 298.15 K, ±0.3 kcal/mol)

isomer: relative enthalpy (kcal/mol)
NS(=O)(=O)[C@]1(O)OC[C@H](C(=O)O)CC[C@@H]1CCl: 2.5
NS(=O)(=O)[C@]1(O)OC[C@H](C(=O)O)CC[C@H]1CCl: 0.5
NS(=O)(=O)[C@]1(O)OC[C@@H](C(=O)O)CC[C@@H]1CCl: 0.2
NS(=O)(=O)[C@]1(O)OC[C@@H](C(=O)O)CC[C@H]1CCl: 0.0